# Conformers of N#C[C@H]1CCC[C@H](O)C1 (computed, isolated molecules, atoms numbered as in the SMILES, hydrogens last, machine-learned potential, ±0.1 kcal/mol)

conformer: shape | energy above the lowest (kcal/mol)
1: C6-C7-O8-H18 60°; C2 on C3 equatorial; O8 on C7 axial | 0.00
2: C6-C7-O8-H18 173°; C2 on C3 equatorial; O8 on C7 axial | 0.08
3: C6-C7-O8-H18 62°; C2 on C3 axial; O8 on C7 equatorial | 0.22
4: C6-C7-O8-H18 -57°; C2 on C3 axial; O8 on C7 equatorial | 0.89
5: C6-C7-O8-H18 66° | 6.78